Conformers (calculated, gas phase, atoms numbered as in the SMILES, hydrogens last, machine-learned potential, ±0.1 kcal/mol)

NC(=O)[C@H]1C[C@H]1OCF

conformer: shape | ΔE (kcal/mol)
- 1: H10-N1-C2-O3 164°; N1-C2-C4-C5 -36°; C5-C6-O7-C8 156°; C6-O7-C8-F9 71°; hydrogen bond N1-H···O7 2.16 Å | 0.00
- 2: H10-N1-C2-O3 -157°; N1-C2-C4-C5 176°; C5-C6-O7-C8 165°; C6-O7-C8-F9 -70° | 0.80
- 3: H10-N1-C2-O3 13°; N1-C2-C4-C5 -39°; C5-C6-O7-C8 168°; C6-O7-C8-F9 -73°; hydrogen bond N1-H···O7 2.12 Å | 0.84
- 4: H10-N1-C2-O3 -173°; N1-C2-C4-C5 31°; C5-C6-O7-C8 158°; C6-O7-C8-F9 72° | 0.98
- 5: H10-N1-C2-O3 162°; N1-C2-C4-C5 -38°; C5-C6-O7-C8 153°; C6-O7-C8-F9 -169°; hydrogen bond N1-H···O7 2.12 Å | 2.83

NC(=O)[C@H]1C[C@@]2(C=O)CCCC[C@H]2O1

- 1: H15-N1-C2-O3 2°; N1-C2-C4-C5 -130°; C5-C6-C7-O8 -113°; C5 on C6 equatorial; C7 on C6 axial; O14 on C13 axial | 0.00
- 2: H15-N1-C2-O3 0°; N1-C2-C4-C5 -139°; C5-C6-C7-O8 10°; C5 on C6 axial; C7 on C6 equatorial; O14 on C13 equatorial | 0.86
- 3: H15-N1-C2-O3 2°; N1-C2-C4-C5 -132°; C5-C6-C7-O8 -137°; C5 on C6 axial; C7 on C6 equatorial; O14 on C13 equatorial | 2.15

NC(=O)[C@H]1C[C@@]2(C=O)CCCC[C@@H]2O1

- 1: H15-N1-C2-O3 174°; N1-C2-C4-C5 -126°; C5-C6-C7-O8 114°; C5 on C6 equatorial; C7 on C6 axial; O14 on C13 equatorial | 0.00
- 2: H15-N1-C2-O3 174°; N1-C2-C4-C5 -124°; C5-C6-C7-O8 -108°; C5 on C6 equatorial; C7 on C6 axial; O14 on C13 equatorial | 1.70

NC(=O)[C@H]1C[C@]2(O)CCOCC[C@]2(B(O)O)[C@@]1(C=O)CC(F)F

- 1: H24-N1-C2-O3 -5°; N1-C2-C4-C5 157°; C5-C6-O7-H29 159°; C12-C13-B14-O15 -46°; C13-B14-O15-H38 -179°; hydrogen bond N1-H···O19 2.10 Å; hydrogen bond O7-H···O16 1.85 Å | 0.00
- 2: H24-N1-C2-O3 -3°; N1-C2-C4-C5 139°; C5-C6-O7-H29 9°; C12-C13-B14-O15 -53°; C13-B14-O15-H38 179°; hydrogen bond O7-H···O3 1.95 Å | 6.88
- 3: H24-N1-C2-O3 -6°; N1-C2-C4-C5 -40°; C5-C6-O7-H29 -68°; C12-C13-B14-O15 -73°; C13-B14-O15-H38 173°; hydrogen bond N1-H···O7 1.98 Å; hydrogen bond O16-H···O7 1.84 Å | 8.71
- 4: H24-N1-C2-O3 -168°; N1-C2-C4-C5 96°; C5-C6-O7-H29 156°; C12-C13-B14-O15 -62°; C13-B14-O15-H38 171°; hydrogen bond O7-H···O10 2.28 Å; hydrogen bond O7-H···O16 1.91 Å | 10.20
- 5: H24-N1-C2-O3 5°; N1-C2-C4-C5 -49°; C5-C6-O7-H29 -179°; C12-C13-B14-O15 -95°; C13-B14-O15-H38 173°; hydrogen bond N1-H···O7 2.22 Å; hydrogen bond O16-H···O10 1.88 Å | 12.04

NC(=O)[C@H]1C[C@]2(O)CCOCC[C@@]2(B(O)O)[C@]1(C=O)CC(F)F

- 1: H24-N1-C2-O3 -11°; N1-C2-C4-C5 69°; C5-C6-O7-H29 -61°; C12-C13-B14-O15 31°; C13-B14-O15-H38 -4° | 0.00
- 2: H24-N1-C2-O3 -166°; N1-C2-C4-C5 75°; C5-C6-O7-H29 -170°; C12-C13-B14-O15 17°; C13-B14-O15-H38 176°; hydrogen bond O7-H···O10 2.02 Å | 0.91
- 3: H24-N1-C2-O3 9°; N1-C2-C4-C5 -6°; C5-C6-O7-H29 -170°; C12-C13-B14-O15 34°; C13-B14-O15-H38 0°; hydrogen bond N1-H···O7 2.22 Å | 2.93
- 4: H24-N1-C2-O3 17°; N1-C2-C4-C5 -22°; C5-C6-O7-H29 -174°; C12-C13-B14-O15 20°; C13-B14-O15-H38 176°; hydrogen bond N1-H···O7 2.15 Å; hydrogen bond O7-H···O10 2.04 Å | 6.12
- 5: H24-N1-C2-O3 -169°; N1-C2-C4-C5 149°; C5-C6-O7-H29 -168°; C12-C13-B14-O15 -156°; C13-B14-O15-H38 -178° | 10.01

NC(=O)[C@H]1C[C@@]2(O)CCOCC[C@]2(B(O)O)[C@@]1(C=O)CC(F)F

- 1: H24-N1-C2-O3 -10°; N1-C2-C4-C5 115°; C5-C6-O7-H29 177°; C12-C13-B14-O15 -171°; C13-B14-O15-H38 13°; hydrogen bond O7-H···O10 1.95 Å; hydrogen bond O15-H···O3 1.67 Å | 0.00
- 2: H24-N1-C2-O3 -9°; N1-C2-C4-C5 126°; C5-C6-O7-H29 50°; C12-C13-B14-O15 -15°; C13-B14-O15-H38 -176°; hydrogen bond O16-H···O3 1.76 Å | 3.95
- 3: H24-N1-C2-O3 -4°; N1-C2-C4-C5 156°; C5-C6-O7-H29 49°; C12-C13-B14-O15 25°; C13-B14-O15-H38 18°; hydrogen bond O15-H···O10 1.76 Å | 5.94
- 4: H24-N1-C2-O3 -12°; N1-C2-C4-C5 93°; C5-C6-O7-H29 46°; C12-C13-B14-O15 -48°; C13-B14-O15-H38 -179° | 6.36
- 5: H24-N1-C2-O3 5°; N1-C2-C4-C5 -32°; C5-C6-O7-H29 171°; C12-C13-B14-O15 151°; C13-B14-O15-H38 -176°; hydrogen bond N1-H···O15 2.11 Å | 10.68